Electron affinities of radicals, computed (gas phase, 298.15 K, ±0.5 kcal/mol)

radical                   anion                      electron affinity (kcal/mol)
[CH2]C(=O)C=CP(C)C        [CH2-]C(=O)C=CP(C)C        50.0
[CH2]C(=O)C=C[Si](C)(C)C  [CH2-]C(=O)C=C[Si](C)(C)C  49.6